**Deprotonation enthalpies, computed (gas phase, 298.15 K, machine-learned potential, ±2 kJ/mol)**

CSN1CCOC(NC(C)=O)C1:

| ion formed | atom | deprotonation enthalpy (kJ/mol) |
| --- | --- | --- |
| CSN1CCOC([N-]C(C)=O)C1 | N | 1476 |
| [CH2-]C(=O)NC1CN(SC)CCO1 | C | 1559 |

CSN1CCOC(O)C1:

| ion formed | atom | deprotonation enthalpy (kJ/mol) |
| --- | --- | --- |
| CSN1CCOC([O-])C1 | O | 1516 |

CSN1CCOC(S(C)(=O)=O)C1:

| ion formed | atom | deprotonation enthalpy (kJ/mol) |
| --- | --- | --- |
| [CH2-]S(=O)(=O)C1CN(SC)CCO1 | C | 1517 |
| CSN1CCO[C-](S(C)(=O)=O)C1 | C | 1539 |